Bond dissociation enthalpies, computed (isolated molecules, 298.15 K, some bonds left out, machine-learned potential, ±0.02 eV)

CS(=O)C(=O)CC(=O)O:

bond	radicals formed	bond dissociation enthalpy (eV)
O-H	CS(=O)C(=O)CC([O])=O + [H]	4.888
C-O	CS(=O)C(=O)C[C]=O + [OH]	4.804
C-H	[CH2]S(=O)C(=O)CC(=O)O + [H]	4.402
C-H	CS(=O)C(=O)[CH]C(=O)O + [H]	4.149
C-C	[CH2]C(=O)S(C)=O + O=[C]O	3.714
C-S	[CH3] + O=[S]C(=O)CC(=O)O	2.373
C-S	C[S]=O + O=[C]CC(=O)O	2.067

CS(=O)C(=O)CC=O:

bond	radicals formed	bond dissociation enthalpy (eV)
C-H	[CH2]S(=O)C(=O)CC=O + [H]	4.387
C-H	CS(=O)C(=O)[CH]C=O + [H]	3.997
C-H	CS(=O)C(=O)C[C]=O + [H]	3.931
C-C	[CH2]C(=O)S(C)=O + [CH]=O	3.310
C-S	[CH3] + O=CCC(=O)[S]=O	2.350
C-S	C[S]=O + O=[C]CC=O	2.027

CSC(=O)CC(N)=O:

bond	radicals formed	bond dissociation enthalpy (eV)
N-H	CSC(=O)CC([NH])=O + [H]	4.974
C-N	CSC(=O)C[C]=O + [NH2]	4.417
C-H	[CH2]SC(=O)CC(N)=O + [H]	4.162
C-H	CSC(=O)[CH]C(N)=O + [H]	3.976
C-C	[CH2]C(=O)SC + N[C]=O	3.596
C-C	CS[C]=O + [CH2]C(N)=O	3.481
C-S	[CH3] + NC(=O)CC(=O)[S]	3.405
C-S	C[S] + NC(=O)C[C]=O	3.317

N#CC(=O)CC(=O)S:

bond	radicals formed	bond dissociation enthalpy (eV)
C-C	[C]#N + O=[C]CC(=O)S	4.511
C-H	N#CC(=O)[CH]C(=O)S + [H]	4.023
S-H	N#CC(=O)CC(=O)[S] + [H]	3.877
C-C	N#C[C]=O + [CH2]C(=O)S	3.386
C-S	N#CC(=O)C[C]=O + [SH]	3.220
C-C	[CH2]C(=O)C#N + O=[C]S	3.043

NC(=O)C(=O)CC=O:

bond	radicals formed	bond dissociation enthalpy (eV)
N-H	[NH]C(=O)C(=O)CC=O + [H]	5.086
C-N	[NH2] + O=[C]C(=O)CC=O	4.359
C-H	NC(=O)C(=O)[CH]C=O + [H]	3.888
C-H	NC(=O)C(=O)C[C]=O + [H]	3.885
C-C	N[C]=O + O=[C]CC=O	3.481
C-C	NC(=O)[C]=O + [CH2]C=O	3.477
C-C	[CH2]C(=O)C(N)=O + [CH]=O	3.223

NC(=O)CC(N)=O:

bond	radicals formed	bond dissociation enthalpy (eV)
N-H	[NH]C(=O)CC(N)=O + [H]	4.953
C-N	[NH2] + NC(=O)C[C]=O	4.392
C-H	NC(=O)[CH]C(N)=O + [H]	4.040
C-C	N[C]=O + [CH2]C(N)=O	3.728